Enthalpies of homolysis (calculated, gas phase, 298.15 K, from a machine-learned potential, ±2 kJ/mol)

Nc1cc(Cl)cc(C2CC2)c1

| bond | radicals formed | enthalpy of homolysis (kJ/mol) |
| --- | --- | --- |
| C-H | Nc1cc(Cl)[c]c(C2CC2)c1 + [H] (hydrogen atom) | 483 |
| C-H | Nc1[c]c(Cl)cc(C2CC2)c1 + [H] (hydrogen atom) | 483 |
| C-H | Nc1[c]c(C2CC2)cc(Cl)c1 + [H] (hydrogen atom) | 474 |
| C-C | Nc1c[c]cc(Cl)c1 + [CH]1CC1 | 472 |
| C-H | Nc1cc(Cl)cc(C2[CH]C2)c1 + [H] (hydrogen atom) | 452 |
| C-N | [NH2] (amino radical) + Clc1c[c]cc(C2CC2)c1 | 436 |
| C-H | Nc1cc(Cl)cc([C]2CC2)c1 + [H] (hydrogen atom) | 409 |
| C-Cl | Nc1c[c]cc(C2CC2)c1 + [Cl] (chlorine atom) | 406 |
| N-H | [NH]c1cc(Cl)cc(C2CC2)c1 + [H] (hydrogen atom) | 383 |

N#CCCC(F)c1ccc(N)cc1

| bond | radicals formed | enthalpy of homolysis (kJ/mol) |
| --- | --- | --- |
| C-C | [C]#N + [CH2]CC(F)c1ccc(N)cc1 | 508 |
| C-H | N#CCCC(F)c1c[c]c(N)cc1 + [H] (hydrogen atom) | 473 |
| C-H | N#CCCC(F)c1[c]cc(N)cc1 + [H] (hydrogen atom) | 472 |
| C-C | N#CCC[CH]F + Nc1cc[c]cc1 | 443 |
| C-N | N#CCCC(F)c1cc[c]cc1 + [NH2] (amino radical) | 438 |
| C-F | N#CCC[CH]c1ccc(N)cc1 + [F] (fluorine atom) | 428 |
| C-H | N#CC[CH]C(F)c1ccc(N)cc1 + [H] (hydrogen atom) | 426 |
| C-H | N#C[CH]CC(F)c1ccc(N)cc1 + [H] (hydrogen atom) | 393 |
| N-H | N#CCCC(F)c1ccc([NH])cc1 + [H] (hydrogen atom) | 383 |
| C-H | N#CCC[C](F)c1ccc(N)cc1 + [H] (hydrogen atom) | 368 |
| C-C | [CH2]C#N + [CH2]C(F)c1ccc(N)cc1 | 357 |
| C-C | [CH2]CC#N + Nc1ccc([CH]F)cc1 | 340 |